**Tautomeric equilibria, calculated (gas phase, 298.15 K, machine-learned potential, ±1.5 kJ/mol)**

{"tautomer_a": "C=C(O)C(=O)C=O", "tautomer_b": "CC(=O)C(=O)C=O", "delta_h_a_to_b_kj_per_mol": -7.4, "delta_g_a_to_b_kj_per_mol": -12.7}
{"tautomer_a": "C=C(O)C(O)=CC#N", "tautomer_b": "CC(=O)C(=O)CC#N", "delta_h_a_to_b_kj_per_mol": -42.5, "delta_g_a_to_b_kj_per_mol": -48.0}
{"tautomer_a": "C=C(O)C(=O)CC#N", "tautomer_b": "CC(=O)C(=O)CC#N", "delta_h_a_to_b_kj_per_mol": -22.8, "delta_g_a_to_b_kj_per_mol": -27.9}
{"tautomer_a": "CC(=O)C(O)=CC#N", "tautomer_b": "CC(=O)C(=O)CC#N", "delta_h_a_to_b_kj_per_mol": 2.9, "delta_g_a_to_b_kj_per_mol": -1.6}